Relaxed molecules, computed positions (Å). Atoms in the order of the SMILES, hydrogens last

atom x y z
C1 1.171 0.229 -3.252
C2 -0.203 0.107 -3.063
C3 -0.698 -0.670 -2.025
C4 0.167 -1.338 -1.155
C5 -0.367 -2.104 0.024
C6 -0.899 -1.163 1.094
C7 -1.081 -1.670 2.541
C8 -0.579 -0.298 3.038
C9 0.063 -0.074 1.644
C10 0.029 1.266 1.025
C11 0.944 2.016 0.358
C12 0.265 3.203 -0.069
C13 -1.009 3.084 0.371
O14 -1.176 1.910 1.041
C15 1.540 -1.216 -1.360
C16 2.042 -0.438 -2.400
H17 1.557 0.836 -4.059
H18 -0.887 0.621 -3.725
H19 -1.768 -0.756 -1.882
H20 -1.159 -2.788 -0.289
H21 0.435 -2.712 0.451
H22 -1.812 -0.672 0.752
H23 -0.363 -2.460 2.764
H24 -2.074 -1.993 2.848
H25 0.080 -0.272 3.901
H26 -1.404 0.397 3.189
H27 1.091 -0.442 1.627
H28 1.967 1.741 0.173
H29 0.670 4.027 -0.630
H30 -1.877 3.713 0.304
H31 2.223 -1.732 -0.697
H32 3.110 -0.354 -2.542

Bonds of each atom but hydrogen, with their lengths:
C1: C2 1.392, C16 1.389, H17 1.081
C2: C1 1.392, C3 1.388, H18 1.082
C3: C2 1.388, C4 1.397, H19 1.083
C4: C3 1.397, C5 1.504, C15 1.394
C5: C4 1.504, C6 1.521, H20 1.092, H21 1.093
C6: C5 1.521, C7 1.544, C9 1.554, H22 1.092
C7: C6 1.544, C8 1.543, H23 1.091, H24 1.088
C8: C7 1.543, C9 1.551, H25 1.086, H26 1.089
C9: C6 1.554, C8 1.551, C10 1.476, H27 1.092
C10: C9 1.476, C11 1.358, O14 1.366
C11: C10 1.358, C12 1.433, H28 1.075
C12: C11 1.433, C13 1.353, H29 1.076
C13: C12 1.353, O14 1.362, H30 1.074
O14: C10 1.366, C13 1.362
C15: C4 1.394, C16 1.392, H31 1.083
C16: C1 1.389, C15 1.392, H32 1.081

Aromatic bonds: C1:C2, C1:C16, C2:C3, C3:C4, C4:C15, C10:C11, C10:O14, C11:C12, C12:C13, C13:O14, C15:C16

SMILES: c1ccc(C[C@H]2CC[C@@H]2c2ccco2)cc1

---

atom x y z
O1 -0.396 0.091 -2.801
C2 0.673 -0.285 -1.937
C3 0.286 -0.182 -0.501
C4 0.246 -1.163 0.406
C5 -0.148 -0.673 1.771
C6 -0.640 0.757 1.491
C7 -0.053 1.136 0.137
F8 1.139 1.861 0.304
H9 -1.132 -0.497 -2.621
H10 1.022 -1.296 -2.161
H11 1.481 0.410 -2.158
H12 0.506 -2.192 0.199
H13 -0.918 -1.292 2.230
H14 0.714 -0.690 2.442
H15 -1.727 0.763 1.412
H16 -0.353 1.481 2.251
H17 -0.701 1.768 -0.467

Bonds of each atom but hydrogen, with their lengths:
O1: C2 1.425, H9 0.959
C2: O1 1.425, C3 1.491, H10 1.093, H11 1.088
C3: C2 1.491, C4 1.337, C7 1.503
C4: C3 1.337, C5 1.503, H12 1.081
C5: C4 1.503, C6 1.538, H13 1.089, H14 1.093
C6: C5 1.538, C7 1.524, H15 1.090, H16 1.088
C7: C3 1.503, C6 1.524, F8 1.405, H17 1.088
F8: C7 1.405

Double bond: C3=C4

SMILES: OCC1=CCC[C@H]1F